# Bonds broken and formed (computed, isolated molecules, 298.15 K, bond dissociation enthalpies in kcal/mol, machine-learned potential, ±0.6 kcal/mol)

C#CCC(N)=S + hydrogen peroxide (OO) → NC(=S)CO + hydroxyacetylene (C#CO)
Broken: C-C in C#CCC(N)=S 115.8, O-O in hydrogen peroxide (OO) 50.1
Formed: C-O in NC(=S)CO 86.1, C-O in hydroxyacetylene (C#CO) 122.4
ΔH = 165.9 - 208.5 = -42.6 kcal/mol

CC(=O)NCOC(=O)C(O)c1ccccc1 + methane (C) → toluene (Cc1ccccc1) + CC(=O)NCOC(=O)CO
Broken: C-C in CC(=O)NCOC(=O)C(O)c1ccccc1 88.7, C-H in methane (C) 104.7
Formed: C-C in toluene (Cc1ccccc1) 103.0, C-H in CC(=O)NCOC(=O)CO 84.5
ΔH = 193.4 - 187.5 = 5.9 kcal/mol

CC(C)c1coc(C(=O)O)n1 + methane (C) → CC(C)(C)c1coc(C(=O)O)n1 + hydrogen ([H][H])
Broken: C-H in CC(C)c1coc(C(=O)O)n1 86.9, C-H in methane (C) 104.7
Formed: C-C in CC(C)(C)c1coc(C(=O)O)n1 77.7, H-H in hydrogen ([H][H]) 104.1
ΔH = 191.6 - 181.8 = 9.8 kcal/mol

CCCNS(=O)(=O)c1cccc(C=O)c1 + ammonia (N) → NCCNS(=O)(=O)c1cccc(C=O)c1 + methane (C)
Broken: C-C in CCCNS(=O)(=O)c1cccc(C=O)c1 90.3, N-H in ammonia (N) 107.2
Formed: C-N in NCCNS(=O)(=O)c1cccc(C=O)c1 88.8, C-H in methane (C) 104.7
ΔH = 197.5 - 193.5 = 4.0 kcal/mol